Calculated bond dissociation enthalpies (isolated molecules, 298.15 K, ±0.4 kcal/mol)

**CC(O)C(=O)OCN**

bond: radicals formed; bond dissociation enthalpy (kcal/mol)
- C-C: [CH3] + NCOC(=O)[CH]O; 77.7
- C-H: C[C](O)C(=O)OCN + [H]; 82.0
- C-C: C[CH]O + NCO[C]=O; 90.4
- C-O: C[CH]C(=O)OCN + [OH]; 91.1
- C-O: CC(O)C([O])=O + [CH2]N; 91.1
- C-N: [CH2]OC(=O)C(C)O + [NH2]; 92.6
- C-H: CC(O)C(=O)O[CH]N + [H]; 98.2
- C-O: CC(O)[C]=O + NC[O]; 102.0
- C-H: [CH2]C(O)C(=O)OCN + [H]; 102.9
- N-H: CC(O)C(=O)OC[NH] + [H]; 105.2
- O-H: CC([O])C(=O)OCN + [H]; 110.6

**C[SiH2]NC(C)=O**

- C-C: C[SiH2]N[C]=O + [CH3]; 88.3
- C-Si: [CH3] + CC(=O)N[SiH2]; 92.0
- Si-H: C[SiH]NC(C)=O + [H]; 93.8
- C-H: [CH2]C(=O)N[SiH2]C + [H]; 98.0
- C-H: [CH2][SiH2]NC(C)=O + [H]; 101.5
- C-N: C[SiH2][NH] + C[C]=O; 104.3
- N-H: C[SiH2][N]C(C)=O + [H]; 111.5
- N-Si: C[SiH2] + CC([NH])=O; 113.7

**O=[N+]([O-])C=CCl**

- C-N: O=[N+][O-] + [CH]=CCl; 69.2
- C-Cl: [CH]=C[N+](=O)[O-] + [Cl]; 94.7
- C-H: O=[N+]([O-])C=[C]Cl + [H]; 110.4
- C-H: O=[N+]([O-])[C]=CCl + [H]; 118.7

**C#CN1CCN(C)CC1**

- C-N: C#CN1CC[N]CC1 + [CH3]; 80.5
- C-H: C#CN1CCN([CH2])CC1 + [H]; 93.3
- C-H: C#CN1C[CH]N(C)CC1 + [H]; 93.3
- C-H: C#CN1[CH]CN(C)CC1 + [H]; 94.6
- C-H: [C]#CN1CCN(C)CC1 + [H]; 113.2
- C-N: [C]#C + CN1CC[N]CC1; 115.1